## Computed interaction energies (gas phase, molecules kept rigid in the shapes that they have in contact, zero with the same shapes far apart, from a machine-learned potential, ±0.1 kcal/mol)

### [SiH3]C[SiH3] and FC(F)F, Si···F

distance (Å)	energy (kcal/mol)
3.28	-1.3
3.48	-2.1
3.68	-2.3
3.88	-2.2
4.08	-2.0
4.38	-1.6
4.68	-1.2
5.18	-0.8
5.68	-0.5
6.68	-0.2
7.68	-0.1
9.68	0.0

### C=CCCl and CC(N)=O, Cl···H

distance (Å)	energy (kcal/mol)
2.08	-3.8
2.28	-6.7
2.48	-7.3
2.68	-7.0
2.88	-6.2
3.18	-5.0
3.48	-3.9
3.98	-2.6
4.48	-1.7
5.48	-0.8
6.48	-0.5
8.48	-0.2